Tautomeric equilibria, computed (isolated molecules, 298.15 K, from a machine-learned potential, ±0.02 eV)

tautomer A: tautomer B, ΔH (A to B) (eV), ΔG (A to B) (eV)
O=C(S)C=CC(O)Cc1ccccc1: OC(=S)C=CC(O)Cc1ccccc1, 0.127, 0.126
CS(=O)(=O)c1ncccc1S: CS(=O)(=O)C1=NC=CCC1=S, 1.387, 1.363